Geometry (calculated, gas phase, Å, at the energy minimum)

O=[N+]([O-])c1ccc(/C=C\CC(F)(F)F)cc1, C10H8F3NO2:

Rotational constants (GHz): 1.232, 0.219, 0.195

24
C10H8F3NO2
O -0.3430 -3.8214 3.2506
N -0.7379 -2.6706 3.1354
O -1.5705 -2.1424 3.8571
C -0.1708 -1.8636 2.0481
C 0.7853 -2.4331 1.2209
C 1.3161 -1.6621 0.1988
C 0.8907 -0.3450 -0.0084
C 1.4904 0.4322 -1.1080
C 0.8541 1.2072 -1.9934
C -0.6266 1.4062 -2.0960
C -1.0416 2.8293 -1.8225
F -2.3614 2.9830 -1.9701
F -0.4440 3.6896 -2.6553
F -0.7365 3.2127 -0.5753
C -0.0590 0.2018 0.8604
C -0.5986 -0.5557 1.8914
H 1.0975 -3.4519 1.3864
H 2.0648 -2.0873 -0.4556
H 2.5628 0.3234 -1.2210
H 1.4492 1.7093 -2.7453
H -1.1760 0.7655 -1.4105
H -0.9617 1.1849 -3.1100
H -0.3552 1.2344 0.7502
H -1.3282 -0.1462 2.5720

C#CCC[C@@](O)(NC(C)=O)OC, C8H13NO3:

Rotational constants (GHz): 1.254, 0.569, 0.452

25
C8H13NO3
C 2.5030 -1.8515 -3.5347
C 1.7864 -1.8623 -2.5654
C 0.9165 -1.8327 -1.3920
C 0.5676 -0.3998 -0.9959
C -0.3039 -0.3496 0.2511
O 0.2895 -0.9728 1.3380
N -0.6032 1.0534 0.5929
C 0.2556 1.8625 1.2551
C -0.1448 3.3081 1.3757
O 1.2999 1.4467 1.7496
O -1.5017 -0.9740 -0.0577
C -2.3366 -1.2578 1.0622
H 3.1376 -1.8557 -4.3852
H 0.0016 -2.3857 -1.6011
H 1.4099 -2.3289 -0.5570
H 1.4772 0.1644 -0.7874
H 0.0410 0.0968 -1.8112
H 0.9334 -0.3324 1.6925
H -1.3872 1.4595 0.1129
H 0.6490 3.9192 0.9528
H -1.0830 3.5340 0.8750
H -0.2289 3.5559 2.4311
H -2.4987 -0.3672 1.6700
H -3.2807 -1.5944 0.6466
H -1.8996 -2.0357 1.6820

CO/C(=N/[C@@H]1CS[C@@H]2CCCO[C@@H]12)c1ccncn1, C13H17N3O2S:

Rotational constants (GHz): 0.528, 0.212, 0.192

36
C13H17N3O2S
C 2.7316 2.7260 0.0389
O 1.4602 2.9633 0.6422
C 0.6842 1.8702 0.7999
N 1.0949 0.7239 0.4597
C 0.2491 -0.4456 0.5436
C 0.6395 -1.3063 1.7498
S 0.2564 -3.0521 1.3292
C -0.2887 -2.6272 -0.3468
C -0.0157 -3.6478 -1.4342
C -0.4116 -3.0009 -2.7651
C 0.2572 -1.6438 -2.9411
O -0.0058 -0.7648 -1.8525
C 0.4595 -1.3434 -0.6559
C -0.6322 2.2745 1.3788
C -1.2246 3.4789 1.0157
C -2.4475 3.7729 1.5974
N -3.0388 2.9594 2.4753
C -2.3765 1.8392 2.7575
N -1.2051 1.4463 2.2574
H 3.2013 3.7010 -0.0317
H 3.3248 2.0545 0.6550
H 2.6061 2.2793 -0.9448
H -0.8133 -0.1998 0.5986
H 1.7081 -1.2123 1.9321
H 0.0920 -0.9983 2.6353
H -1.3574 -2.3991 -0.3296
H 1.0482 -3.8975 -1.4316
H -0.5726 -4.5705 -1.2704
H -1.4946 -2.8655 -2.7958
H -0.1370 -3.6435 -3.6031
H -0.1102 -1.1391 -3.8316
H 1.3425 -1.7743 -3.0388
H 1.5335 -1.5661 -0.7441
H -0.7463 4.1476 0.3182
H -2.9727 4.6886 1.3599
H -2.8386 1.1720 3.4725

CO/C(=N/[C@@H]1CS[C@H]2CCCO[C@@H]21)c1ccncn1, C13H17N3O2S:

Rotational constants (GHz): 0.529, 0.258, 0.228

36
C13H17N3O2S
C 3.0181 -1.2661 1.5938
O 2.7752 -1.0675 0.2021
C 1.8707 -0.1099 -0.0943
N 1.3109 0.5565 0.8226
C 0.2630 1.5176 0.5242
C 0.1258 2.4940 1.6951
S -1.0386 1.7598 2.9174
C -1.3729 0.3137 1.8822
C -2.7793 -0.2521 1.9350
C -2.8666 -1.3390 0.8599
C -2.4296 -0.8067 -0.4979
O -1.1231 -0.2381 -0.4624
C -1.0852 0.8125 0.4754
C 1.6839 -0.0538 -1.5765
C 1.6050 -1.2280 -2.3161
C 1.4120 -1.0931 -3.6800
N 1.3241 0.0980 -4.2788
C 1.4355 1.1526 -3.4753
N 1.6072 1.1470 -2.1531
H 3.7475 -2.0669 1.6461
H 3.4074 -0.3568 2.0458
H 2.0985 -1.5419 2.1051
H 0.4532 2.0594 -0.3998
H -0.2825 3.4450 1.3601
H 1.0908 2.6582 2.1656
H -0.6521 -0.4711 2.1177
H -3.0125 -0.6601 2.9183
H -3.4975 0.5459 1.7289
H -2.2219 -2.1764 1.1347
H -3.8852 -1.7212 0.7778
H -3.1390 -0.0447 -0.8441
H -2.3902 -1.6017 -1.2394
H -1.8471 1.5635 0.2167
H 1.6857 -2.1927 -1.8411
H 1.3271 -1.9613 -4.3205
H 1.3815 2.1254 -3.9451